Electron affinities of radicals, calculated (isolated molecules, 298.15 K, ±2 kJ/mol)

| radical | anion | electron affinity (kJ/mol) |
| --- | --- | --- |
| [CH2]C(=O)NC1NC1c1ccc(Cl)cc1 | [CH2-]C(=O)NC1NC1c1ccc(Cl)cc1 | 196 |
| CC(=O)NC1[N]C1c1ccc(Cl)cc1 | CC(=O)NC1[N-]C1c1ccc(Cl)cc1 | 203 |